Tautomeric equilibria (calculated, gas phase, 298.15 K, ±0.5 kcal/mol):

tautomer A,tautomer B,ΔH (A to B) (kcal/mol),ΔG (A to B) (kcal/mol)
C=C(O)N1CC(=C(N)O)CC1=O,CC(=O)N1CC(C(N)=O)CC1=O,-39.0,-39.6
C=C(O)N1CC(C(=N)O)C=C1O,CC(=O)N1CC(C(N)=O)CC1=O,-55.6,-56.7
CC(=O)N1CC(=C(N)O)CC1=O,CC(=O)N1CC(C(N)=O)CC1=O,-22.3,-22.2
C=C(O)N1CC(C(N)=O)C=C1O,CC(=O)N1CC(C(N)=O)CC1=O,-43.9,-44.8
CCC(C=CO)C(F)(F)F,CCC(CC=O)C(F)(F)F,-7.7,-7.3
CCCC(=O)CC=CC(F)(F)F,CCCC(=O)C=CCC(F)(F)F,-3.4,-3.2
CCC=C(O)CC=CC(F)(F)F,CCCC(=O)C=CCC(F)(F)F,-13.8,-13.6
CCCC(O)=CC=CC(F)(F)F,CCCC(=O)C=CCC(F)(F)F,-8.5,-8.5
CCC=C(O)C=CCC(F)(F)F,CCCC(=O)C=CCC(F)(F)F,-8.1,-7.9
C=C(O)Oc1ccnc(OC(C)=O)c1,CC(=O)Oc1ccnc(OC(C)=O)c1,-24.4,-25.0
C=C(O)Oc1ccnc(OC(=C)O)c1,CC(=O)Oc1ccnc(OC(C)=O)c1,-44.7,-46.3
C=C(O)Oc1cc(OC(C)=O)ccn1,CC(=O)Oc1ccnc(OC(C)=O)c1,-20.4,-21.6
N=C(O)c1cccc(C(=O)OCC=O)c1,NC(=O)c1cccc(C(=O)OCC=O)c1,-11.8,-12.1
NC(=O)c1cccc(C(=O)OC=CO)c1,NC(=O)c1cccc(C(=O)OCC=O)c1,-8.2,-8.4
N=C(O)c1cccc(C(=O)OC=CO)c1,NC(=O)c1cccc(C(=O)OCC=O)c1,-18.5,-18.7
OC(=CCCl)OCC1CCC1,O=C(CCCl)OCC1CCC1,-23.8,-23.3
[N-]=[N+]=NC(O)=C1CCCC(CN)C1,[N-]=[N+]=NC(=O)C1CCCC(CN)C1,-20.0,-19.8
NCN=C(O)CF,NCNC(=O)CF,-15.0,-15.4
NCNC(O)=CF,NCNC(=O)CF,-29.2,-29.2